**Computed bonds broken and formed (gas phase, 298.15 K, bond dissociation enthalpies in kJ/mol, ±2 kJ/mol)**

CC(C)c1cc(CN)on1 + chlorine (ClCl) -> hydrogen chloride (Cl) + CC(CCl)c1cc(CN)on1: ΔH -118 kJ/mol
  broken: H-C in CC(C)c1cc(CN)on1 427, Cl-Cl in chlorine (ClCl) 242
  formed: H-Cl in hydrogen chloride (Cl) 431, C-Cl in CC(CCl)c1cc(CN)on1 356

CC(C)c1cc(Cc2ccccc2)on1 + hydrogen chloride (Cl) -> CC(C)c1noc(Cc2ccccc2)c1Cl + hydrogen ([H][H]): ΔH 77 kJ/mol
  broken: C-H in CC(C)c1cc(Cc2ccccc2)on1 506, Cl-H in hydrogen chloride (Cl) 431
  formed: C-Cl in CC(C)c1noc(Cc2ccccc2)c1Cl 425, H-H in hydrogen ([H][H]) 435